Relaxed molecules: computed positions (Å); atoms in the order of the SMILES, hydrogens last

## CS(=O)(=O)CC(=O)COC(F)(F)F

Angles: C1–S2–O3 109°, C1–S2–O4 108°, C1–S2–C5 104°, O3–S2–O4 120°, O3–S2–C5 108°, O4–S2–C5 107°, S2–C5–C6 109°, C5–C6–O7 122°, C5–C6–C8 118°, O7–C6–C8 120°, C6–C8–O9 113°, C8–O9–C10 115°, O9–C10–F11 113°, O9–C10–F12 108°, O9–C10–F13 112°, F11–C10–F12 109°, F11–C10–F13 107°, F12–C10–F13 109°

atom x y z
C1 0.761 -1.140 -2.754
S2 -0.390 -0.005 -2.051
O3 -1.644 -0.152 -2.718
O4 0.239 1.282 -1.961
C5 -0.600 -0.589 -0.373
C6 0.651 -0.285 0.422
O7 1.620 -1.003 0.373
C8 0.705 1.020 1.196
O9 -0.558 1.404 1.746
C10 -0.880 0.784 2.893
F11 -0.037 1.071 3.884
F12 -2.090 1.162 3.243
F13 -0.872 -0.552 2.758
H14 0.978 -0.754 -3.747
H15 0.294 -2.119 -2.818
H16 1.659 -1.167 -2.142
H17 -1.474 -0.052 -0.012
H18 -0.790 -1.658 -0.399
H19 0.959 1.806 0.488
H20 1.469 0.949 1.966

## COC[C@@H](O)CO

Angles: C1–O2–C3 112°, O2–C3–C4 107°, C3–C4–O5 110°, C3–C4–C6 113°, O5–C4–C6 106°, C4–C6–O7 112°

atom x y z
C1 -1.885 1.917 0.066
O2 -0.635 1.384 0.446
C3 -0.236 0.319 -0.393
C4 1.036 -0.247 0.196
O5 0.823 -0.613 1.552
C6 1.496 -1.504 -0.512
O7 0.546 -2.544 -0.394
H8 -1.849 2.308 -0.955
H9 -2.113 2.727 0.752
H10 -2.669 1.157 0.125
H11 -1.010 -0.453 -0.425
H12 -0.052 0.680 -1.412
H13 1.825 0.511 0.133
H14 0.291 0.089 1.942
H15 1.630 -1.311 -1.576
H16 2.459 -1.807 -0.092
H17 0.344 -2.610 0.544

## C=C[C@@H](F)N/C=C\[Si](C)(C)C

Angles: C1–C2–C3 124°, C2–C3–F4 109°, C2–C3–N5 111°, F4–C3–N5 111°, C3–N5–C6 119°, N5–C6–C7 126°, C6–C7–Si8 127°, C7–Si8–C9 108°, C7–Si8–C10 111°, C7–Si8–C11 111°, C9–Si8–C10 109°, C9–Si8–C11 110°, C10–Si8–C11 109°

atom x y z
C1 -1.847 -1.291 -3.712
C2 -1.893 -0.168 -3.001
C3 -2.296 -0.107 -1.561
F4 -2.707 -1.381 -1.142
N5 -1.237 0.381 -0.766
C6 -1.484 0.726 0.560
C7 -0.577 0.757 1.548
Si8 1.216 0.274 1.452
C9 1.892 0.252 3.192
C10 1.416 -1.434 0.703
C11 2.172 1.499 0.412
H12 -2.124 -2.237 -3.274
H13 -1.535 -1.276 -4.745
H14 -1.620 0.785 -3.436
H15 -3.166 0.537 -1.417
H16 -0.352 -0.065 -0.948
H17 -2.516 1.018 0.727
H18 -0.959 1.110 2.501
H19 1.366 -0.482 3.804
H20 2.953 -0.002 3.199
H21 1.778 1.227 3.668
H22 1.158 -1.477 -0.357
H23 0.792 -2.162 1.222
H24 2.455 -1.757 0.789
H25 3.215 1.195 0.306
H26 2.153 2.492 0.863
H27 1.745 1.588 -0.589

## CC#C[C@@H]1CCC=C[C@H]1S(C)(=O)=O

Angles: C1–C2–C3 179°, C2–C3–C4 177°, C3–C4–C5 110°, C3–C4–C9 112°, C5–C4–C9 110°, C4–C5–C6 111°, C5–C6–C7 111°, C6–C7–C8 123°, C7–C8–C9 123°, C4–C9–C8 113°, C4–C9–S10 112°, C8–C9–S10 106°, C9–S10–C11 106°, C9–S10–O12 108°, C9–S10–O13 107°, C11–S10–O12 108°, C11–S10–O13 107°, O12–S10–O13 120°

atom x y z
C1 0.774 2.946 2.598
C2 0.573 2.026 1.483
C3 0.424 1.254 0.566
C4 0.197 0.360 -0.572
C5 -0.565 1.105 -1.676
C6 -0.697 0.241 -2.920
C7 -1.222 -1.118 -2.571
C8 -1.190 -1.622 -1.338
C9 -0.568 -0.910 -0.168
S10 0.509 -2.128 0.625
C11 0.929 -1.452 2.201
O12 1.713 -2.233 -0.150
O13 -0.290 -3.296 0.867
H14 -0.146 3.479 2.828
H15 1.542 3.678 2.359
H16 1.086 2.407 3.492
H17 1.161 0.043 -0.978
H18 -1.556 1.370 -1.302
H19 -0.041 2.033 -1.898
H20 0.272 0.144 -3.418
H21 -1.363 0.719 -3.639
H22 -1.660 -1.712 -3.362
H23 -1.602 -2.600 -1.133
H24 -1.329 -0.685 0.587
H25 0.018 -1.253 2.758
H26 1.520 -0.553 2.071
H27 1.507 -2.237 2.687